Reaction enthalpies from bond strengths (calculated, isolated molecules, 298.15 K, bond dissociation enthalpies in kJ/mol, ±2 kJ/mol)

O=C(O)c1cccnc1Cl + ClCl → O=C(O)c1c(Cl)ccnc1Cl + Cl; broken C-H in O=C(O)c1cccnc1Cl 474.1, Cl-Cl in ClCl 242.0; formed C-Cl in O=C(O)c1c(Cl)ccnc1Cl 395.5, H-Cl in Cl 431.1; ΔH 716.1 - 826.6 = -110.5 kJ/mol